## Conformers (computed, isolated molecules, atoms numbered as in the SMILES, hydrogens last, ±0.1 kcal/mol)

### CC(=O)Nc1ncccc1F

conformer: shape | ΔE (kcal/mol)
1: C1-C2-N4-C5 0°; C2-N4-C5-N6 0° | 0.00
2: C1-C2-N4-C5 172°; C2-N4-C5-N6 -127° | 1.71
3: C1-C2-N4-C5 9°; C2-N4-C5-N6 126° | 2.85

### CC(=O)Nc1c(NC(=O)N(C)c2ccc(NO)cc2)nsc1N

1: C1-C2-N4-C5 179°; C2-N4-C5-C6 -140°; C5-C6-N7-C8 -50°; C6-N7-C8-O9 16°; N7-C8-N10-C11 -179°; hydrogen bond N4-H···O9 1.81 Å; hydrogen bond N23-H···O3 1.89 Å | 0.00
2: C1-C2-N4-C5 -179°; C2-N4-C5-C6 140°; C5-C6-N7-C8 51°; C6-N7-C8-O9 -16°; N7-C8-N10-C11 176°; hydrogen bond N4-H···O9 1.82 Å; hydrogen bond N23-H···O3 1.90 Å | 0.04
3: C1-C2-N4-C5 179°; C2-N4-C5-C6 -141°; C5-C6-N7-C8 -50°; C6-N7-C8-O9 16°; N7-C8-N10-C11 179°; hydrogen bond N4-H···O9 1.81 Å; hydrogen bond N23-H···O3 1.89 Å | 0.10
4: C1-C2-N4-C5 179°; C2-N4-C5-C6 -140°; C5-C6-N7-C8 -50°; C6-N7-C8-O9 13°; N7-C8-N10-C11 -2°; hydrogen bond N4-H···O9 1.83 Å; hydrogen bond N23-H···O3 1.89 Å | 3.20

### O=C(CB(O)O)C(=O)Cc1ccc([N+](=O)[O-])cc1

1: O1-C2-C3-B4 -103°; C2-C3-B4-O5 -59°; C3-B4-O5-H21 1°; C3-B4-O6-H22 179°; O1-C2-C7-O8 159°; hydrogen bond O5-H···O8 1.91 Å | 0.00
2: O1-C2-C3-B4 -104°; C2-C3-B4-O5 -8°; C3-B4-O5-H21 -179°; C3-B4-O6-H22 0°; O1-C2-C7-O8 -161° | 1.75
3: O1-C2-C3-B4 -107°; C2-C3-B4-O5 177°; C3-B4-O5-H21 -180°; C3-B4-O6-H22 -179°; O1-C2-C7-O8 -165° | 3.79
4: O1-C2-C3-B4 113°; C2-C3-B4-O5 -25°; C3-B4-O5-H21 180°; C3-B4-O6-H22 178°; O1-C2-C7-O8 -171° | 4.43

### O=NOCCCl

1: O1-N2-O3-C4 177°; N2-O3-C4-C5 -107°; O3-C4-C5-Cl6 69° | 0.00
2: O1-N2-O3-C4 178°; N2-O3-C4-C5 -94°; O3-C4-C5-Cl6 -177° | 0.02
3: O1-N2-O3-C4 178°; N2-O3-C4-C5 -90°; O3-C4-C5-Cl6 -65° | 0.86
4: O1-N2-O3-C4 -180°; N2-O3-C4-C5 180°; O3-C4-C5-Cl6 -180° | 1.07